Relaxed molecules: calculated positions (bohr); atoms in the order of the SMILES, hydrogens last

C=CC1=C[C@H](C(=O)O)C1:

atom x y z
C1 2.301 -5.097 -1.805
C2 0.089 -3.868 -1.817
C3 -0.320 -1.557 -0.423
C4 -2.311 -0.006 -0.097
C5 -0.883 1.763 1.662
C6 -0.583 4.400 0.661
O7 1.244 5.250 -0.390
O8 -2.709 5.766 1.032
C9 1.413 -0.025 1.271
H10 2.566 -6.822 -2.862
H11 3.889 -4.387 -0.732
H12 -1.487 -4.595 -2.903
H13 -4.230 0.026 -0.789
H14 -1.626 1.848 3.581
H15 -2.402 7.403 0.290
H16 3.009 0.874 0.337
H17 2.040 -0.977 2.985

Bonds of each atom but hydrogen, with their lengths:
C1: C2 2.531, H10 2.040, H11 2.044
C2: C1 2.531, C3 2.730, H12 2.047
C3: C2 2.730, C4 2.545, C9 2.867
C4: C3 2.545, C5 2.874, H13 2.040
C5: C4 2.874, C6 2.837, C9 2.936, H14 2.060
C6: C5 2.837, O7 2.273, O8 2.554
O7: C6 2.273
O8: C6 2.554, H15 1.823
C9: C3 2.867, C5 2.936, H16 2.056, H17 2.058

Angles: C1–C2–C3 123°, C2–C3–C4 134°, C2–C3–C9 132°, C4–C3–C9 94°, C3–C4–C5 94°, C4–C5–C6 114°, C4–C5–C9 86°, C6–C5–C9 116°, C5–C6–O7 127°, C5–C6–O8 111°, O7–C6–O8 122°, C3–C9–C5 86°

O=C(O)C/C(=C\Cl)C1CC1:

atom x y z
O1 -2.764 -2.407 3.299
C2 -1.820 -3.620 1.626
O3 -2.514 -6.016 1.101
C4 0.226 -2.745 -0.153
C5 1.133 -0.128 0.426
C6 3.408 0.352 1.395
Cl7 5.622 -1.944 2.103
C8 -0.648 1.968 -0.135
C9 -0.922 2.866 -2.825
C10 0.256 4.551 -0.862
H11 -3.824 -6.442 2.297
H12 1.753 -4.121 -0.080
H13 -0.562 -2.818 -2.060
H14 4.045 2.237 1.829
H15 -2.377 1.886 0.952
H16 -2.792 3.319 -3.501
H17 0.331 2.047 -4.211
H18 2.266 4.869 -1.004
H19 -0.821 6.148 -0.195

Bonds of each atom but hydrogen, with their lengths:
O1: C2 2.272
C2: O1 2.272, O3 2.549, C4 2.849
O3: C2 2.549, H11 1.824
C4: C2 2.849, C5 2.830, H12 2.057, H13 2.065
C5: C4 2.830, C6 2.519, C8 2.807
C6: C5 2.519, Cl7 3.267, H14 2.037
Cl7: C6 3.267
C8: C5 2.807, C9 2.849, C10 2.832, H15 2.044
C9: C8 2.849, C10 2.843, H16 2.039, H17 2.040
C10: C8 2.832, C9 2.843, H18 2.040, H19 2.038

Angles: O1–C2–O3 123°, O1–C2–C4 126°, O3–C2–C4 111°, C2–C4–C5 113°, C4–C5–C6 123°, C4–C5–C8 117°, C6–C5–C8 121°, C5–C6–Cl7 124°, C5–C8–C9 119°, C5–C8–C10 122°, C9–C8–C10 60°, C8–C9–C10 60°, C8–C10–C9 60°

O=C(COc1ccccc1)NCC1CC1:

atom x y z
O1 4.739 -2.569 -1.110
C2 3.968 -0.479 -0.510
C3 4.496 0.556 2.121
O4 2.884 2.560 2.854
C5 0.469 1.928 3.545
C6 -0.571 -0.472 3.264
C7 -3.066 -0.879 4.008
C8 -4.511 1.066 5.005
C9 -3.448 3.460 5.268
C10 -0.971 3.897 4.543
N11 2.698 1.101 -2.053
C12 1.789 0.297 -4.513
C13 -0.841 -0.771 -4.416
C14 -1.183 -3.456 -3.570
C15 -1.563 -2.765 -6.302
H16 6.401 1.332 2.137
H17 4.412 -1.013 3.451
H18 0.500 -2.015 2.466
H19 -3.869 -2.744 3.788
H20 -6.442 0.727 5.576
H21 -4.549 4.992 6.049
H22 -0.109 5.736 4.743
H23 2.016 2.694 -1.272
H24 3.098 -1.140 -5.192
H25 1.882 1.906 -5.796
H26 -2.304 0.552 -3.873
H27 -2.840 -3.902 -2.466
H28 0.506 -4.489 -3.075
H29 -0.132 -3.356 -7.632
H30 -3.464 -2.749 -7.038

Bonds of each atom but hydrogen, with their lengths:
O1: C2 2.307
C2: O1 2.307, C3 2.876, N11 2.548
C3: C2 2.876, O4 2.674, H16 2.057, H17 2.059
O4: C3 2.674, C5 2.590
C5: O4 2.590, C6 2.631, C10 2.636
C6: C5 2.631, C7 2.635, H18 2.041
C7: C6 2.635, C8 2.620, H19 2.042
C8: C7 2.620, C9 2.633, H20 2.042
C9: C8 2.633, C10 2.618, H21 2.042
C10: C5 2.636, C9 2.618, H22 2.041
N11: C2 2.548, C12 2.743, H23 1.901
C12: N11 2.743, C13 2.840, H24 2.059, H25 2.060
C13: C12 2.840, C14 2.836, C15 2.838, H26 2.046
C14: C13 2.836, C15 2.844, H27 2.040, H28 2.041
C15: C13 2.838, C14 2.844, H29 2.041, H30 2.039

Angles: O1–C2–C3 120°, O1–C2–N11 125°, C3–C2–N11 115°, C2–C3–O4 114°, C3–O4–C5 117°, O4–C5–C6 124°, O4–C5–C10 115°, C6–C5–C10 120°, C5–C6–C7 119°, C6–C7–C8 121°, C7–C8–C9 119°, C8–C9–C10 120°, C5–C10–C9 120°, C2–N11–C12 122°, N11–C12–C13 113°, C12–C13–C14 119°, C12–C13–C15 118°, C14–C13–C15 60°, C13–C14–C15 60°, C13–C15–C14 60°

C=C[C@H](Cl)O/C=C/c1ccc(Cl)cc1:

atom x y z
C1 9.282 -1.447 0.349
C2 7.360 -2.703 1.365
C3 4.799 -1.571 1.592
Cl4 4.079 -1.134 4.913
O5 3.064 -3.195 0.481
C6 0.734 -2.258 -0.108
C7 -0.206 0.007 0.492
C8 -2.725 0.854 -0.299
C9 -3.956 2.709 1.122
C10 -6.355 3.555 0.478
C11 -7.546 2.539 -1.625
Cl12 -10.536 3.574 -2.451
C13 -6.359 0.713 -3.091
C14 -3.956 -0.105 -2.431
H15 9.051 0.458 -0.354
H16 11.137 -2.285 0.201
H17 7.557 -4.607 2.082
H18 4.700 0.307 0.757
H19 -0.322 -3.654 -1.160
H20 0.843 1.276 1.703
H21 -3.030 3.486 2.769
H22 -7.297 4.984 1.590
H23 -7.299 -0.030 -4.744
H24 -3.020 -1.474 -3.625

Bonds of each atom but hydrogen, with their lengths:
C1: C2 2.511, H15 2.044, H16 2.041
C2: C1 2.511, C3 2.809, H17 2.044
C3: C2 2.809, Cl4 3.426, O5 2.623, H18 2.058
Cl4: C3 3.426
O5: C3 2.623, C6 2.579
C6: O5 2.579, C7 2.525, H19 2.042
C7: C6 2.525, C8 2.773, H20 2.044
C8: C7 2.773, C9 2.641, C14 2.642
C9: C8 2.641, C10 2.624, H21 2.043
C10: C9 2.624, C11 2.622, H22 2.041
C11: C10 2.622, Cl12 3.270, C13 2.625
Cl12: C11 3.270
C13: C11 2.625, C14 2.623, H23 2.042
C14: C8 2.642, C13 2.623, H24 2.044

Angles: C1–C2–C3 122°, C2–C3–Cl4 109°, C2–C3–O5 109°, Cl4–C3–O5 111°, C3–O5–C6 118°, O5–C6–C7 127°, C6–C7–C8 123°, C7–C8–C9 119°, C7–C8–C14 123°, C9–C8–C14 118°, C8–C9–C10 121°, C9–C10–C11 119°, C10–C11–Cl12 120°, C10–C11–C13 121°, Cl12–C11–C13 120°, C11–C13–C14 119°, C8–C14–C13 121°